Calculated electron affinities of radicals (isolated molecules, 298.15 K, ±1.8 kJ/mol):

radical: anion; electron affinity (kJ/mol)
[O]CCN=CCS: [O-]CCN=CCS; 213
OCCN=CC[S]: OCCN=CC[S-]; 239
[O]CN=CCBr: [O-]CN=CCBr; 246
[O]CN=CCC1CC1: [O-]CN=CCC1CC1; 219
[O]CN=CCF: [O-]CN=CCF; 240
[O]CN=CCS: [O-]CN=CCS; 235
OCN=CC[S]: OCN=CC[S-]; 239
[S]CC=NCBr: [S-]CC=NCBr; 252
[S]CC=NCC1CC1: [S-]CC=NCC1CC1; 229
[S]CC=NCCl: [S-]CC=NCCl; 250